Computed positions (Å), relaxed molecules. Atoms in the order of the SMILES, hydrogens last

Positions:
C1 4.407 1.023 2.469
C2 3.243 0.538 1.738
C3 2.285 0.125 1.125
C4 1.160 -0.350 0.409
C5 0.981 -1.596 -0.152
C6 -0.270 -1.727 -0.788
C7 -1.025 -0.584 -0.704
C8 -2.368 -0.418 -1.272
O9 -2.963 -1.277 -1.873
O10 -2.855 0.813 -1.042
C11 -4.168 1.034 -1.570
S12 -0.210 0.660 0.152
H13 4.263 2.057 2.773
H14 4.577 0.424 3.362
H15 5.299 0.969 1.847
H16 1.729 -2.372 -0.095
H17 -0.626 -2.613 -1.293
H18 -4.875 0.340 -1.123
H19 -4.416 2.057 -1.311
H20 -4.168 0.898 -2.648

SMILES: CC#Cc1ccc(C(=O)OC)s1

Positions:
C1 1.210 1.154 0.517
C2 -0.072 0.907 0.208
C3 -0.587 1.171 -1.147
C4 -0.014 0.744 -2.286
Si5 1.477 -0.361 -2.433
P6 -1.334 0.350 1.403
C7 -0.297 -0.194 2.811
C8 -1.725 -1.288 0.663
H9 1.615 0.956 1.499
H10 1.877 1.595 -0.213
H11 -1.520 1.726 -1.196
H12 -0.508 1.032 -3.210
H13 1.520 -1.347 -1.337
H14 2.745 0.398 -2.436
H15 1.381 -1.073 -3.724
H16 0.114 0.669 3.333
H17 0.516 -0.849 2.496
H18 -0.937 -0.732 3.510
H19 -2.207 -1.146 -0.302
H20 -2.422 -1.813 1.317
H21 -0.830 -1.895 0.527

SMILES: C=C(/C=C\[SiH3])P(C)C

Positions:
C1 -0.422 -3.302 0.602
C2 -0.461 -1.809 0.455
C3 0.400 -1.142 -0.328
C4 0.567 0.312 -0.471
C5 0.854 0.847 -1.729
C6 1.034 2.211 -1.907
C7 0.946 3.051 -0.806
Cl8 1.186 4.752 -1.011
C9 0.690 2.545 0.462
C10 0.505 1.179 0.623
C11 -1.508 -1.153 1.287
O12 -1.778 -1.494 2.412
O13 -2.177 -0.177 0.646
H14 -1.378 -3.747 0.324
H15 -0.235 -3.567 1.641
H16 0.360 -3.727 -0.022
H17 1.085 -1.744 -0.915
H18 0.928 0.185 -2.583
H19 1.246 2.621 -2.882
H20 0.648 3.213 1.310
H21 0.332 0.784 1.614
H22 -2.826 0.161 1.278

SMILES: C/C(=C/c1ccc(Cl)cc1)C(=O)O

Positions:
C1 0.597 -1.432 -2.263
S2 -0.399 -0.281 -1.397
O3 -1.731 -0.299 -1.895
O4 0.293 0.964 -1.296
O5 -0.356 -1.008 0.021
C6 -1.172 -0.409 1.002
C7 -0.672 0.467 1.864
C8 0.739 0.974 1.852
O9 0.806 2.282 1.316
H10 0.678 -1.055 -3.279
H11 1.573 -1.472 -1.790
H12 0.103 -2.398 -2.248
H13 -2.198 -0.741 0.968
H14 -1.358 0.877 2.593
H15 1.381 0.287 1.300
H16 1.113 1.043 2.872
H17 0.603 2.202 0.378

SMILES: CS(=O)(=O)O/C=C\CO

Positions:
N1 5.666 -0.780 -1.028
C2 4.522 -0.963 -1.047
C3 3.107 -1.190 -1.071
C4 2.479 -1.794 0.021
C5 1.109 -2.007 -0.002
C6 0.355 -1.616 -1.106
C7 -1.132 -1.870 -1.150
O8 -1.735 -1.908 0.129
C9 -1.879 -0.720 0.770
C10 -1.470 0.484 0.349
C11 -1.687 1.691 1.113
C12 -1.326 2.984 0.886
C13 -1.808 3.742 1.999
C14 -2.424 2.856 2.817
O15 -2.361 1.598 2.295
C16 0.987 -1.011 -2.190
C17 2.358 -0.799 -2.181
H18 3.067 -2.089 0.878
H19 0.617 -2.464 0.844
H20 -1.625 -1.121 -1.776
H21 -1.325 -2.852 -1.578
H22 -2.391 -0.852 1.713
H23 -0.934 0.614 -0.579
H24 -0.783 3.345 0.031
H25 -1.709 4.800 2.168
H26 -2.930 2.947 3.759
H27 0.404 -0.697 -3.045
H28 2.849 -0.327 -3.019

SMILES: N#Cc1ccc(CO/C=C/c2ccco2)cc1

Positions:
O1 0.694 -0.853 1.982
C2 -0.271 -0.090 1.279
C3 0.301 1.270 1.024
C4 1.532 1.627 1.372
C5 2.078 2.983 1.094
F6 3.188 2.914 0.344
F7 1.215 3.775 0.450
F8 2.420 3.610 2.230
C9 -0.676 -0.753 -0.020
C10 -2.013 -0.997 -0.311
C11 -2.383 -1.607 -1.506
C12 -1.394 -1.976 -2.404
Cl13 -1.838 -2.744 -3.890
C14 -0.049 -1.744 -2.133
C15 0.302 -1.128 -0.942
H16 0.368 -1.752 2.048
H17 -1.172 0.036 1.891
H18 -0.348 1.968 0.513
H19 2.201 0.951 1.884
H20 -2.779 -0.712 0.400
H21 -3.420 -1.799 -1.736
H22 0.702 -2.041 -2.850
H23 1.344 -0.937 -0.720

SMILES: O[C@@H](/C=C/C(F)(F)F)c1ccc(Cl)cc1